Reaction energies, calculated (isolated molecules, 298.15 K, ±4 kJ/mol):

| reaction | type | reaction enthalpy (kJ/mol) | Gibbs energy of reaction (kJ/mol) |
| --- | --- | --- | --- |
| C=CCC(C(=O)NCF)[N+](=O)[O-] + C=CC=C (1,3-butadiene) → O=C(NCF)C(CC1CC=CCC1)[N+](=O)[O-] | Diels-Alder reaction with 1,3-butadiene | -166 | -102 |
| C=CCC(C(=O)NCF)[N+](=O)[O-] + C (methane) → C=C (ethylene) + CCC(C(=O)NCF)[N+](=O)[O-] | exchange of groups with methane | 26 | 22 |
| C=CCC(C(=O)NCF)[N+](=O)[O-] + 3 [H][H] (hydrogen) → C=CCC(N)C(=O)NCF + 2 O (water) | reduction of the nitro group with hydrogen | -453 | -440 |
| C=CCC(C(=O)NCF)[N+](=O)[O-] + C (methane) → C=CCC(C)[N+](=O)[O-] + O=CNCF | exchange of groups with methane | 21 | 10 |
| C=CCC(C(=O)NCF)[N+](=O)[O-] + Br (hydrogen bromide) → O=C(NCF)C(CCCBr)[N+](=O)[O-] | addition of hydrogen bromide to the C=C bond | -68 | -22 |
| C=CCC(C(=O)NCF)[N+](=O)[O-] + O (water) → CC(O)CC(C(=O)NCF)[N+](=O)[O-] | addition of water to the C=C bond | -52 | -2 |
| C=CCC(C(=O)NCF)[N+](=O)[O-] + Cl (hydrogen chloride) → O=C(NCF)C(CCCCl)[N+](=O)[O-] | addition of hydrogen chloride to the C=C bond | -56 | -9 |
| C=CCC(C(=O)NCF)[N+](=O)[O-] + ClCl (chlorine) → C=CCC(C(=O)NC(F)Cl)[N+](=O)[O-] + Cl (hydrogen chloride) | chlorination of a saturated carbon | -115 | -112 |
| C=CCC(CN)C(=O)NCCc1ccccc1 + [H][H] (hydrogen) → CCCC(CN)C(=O)NCCc1ccccc1 | hydrogenation of the C=C bond | -128 | -93 |
| C=CCC(CN)C(=O)NCCc1ccccc1 + O (water) → NCC(CCCO)C(=O)NCCc1ccccc1 | addition of water to the C=C bond | -27 | 22 |
| C=CCC(CN)C(=O)NCCc1ccccc1 + ClCl (chlorine) → C=CCC(CN)C(=O)NCCc1cccc(Cl)c1 + Cl (hydrogen chloride) | chlorination of the aromatic ring | -133 | -126 |
| C=CCC(CN)C(=O)NCCc1ccccc1 + O (water) → C=CCC(CN)C(=O)O + NCCc1ccccc1 | hydrolysis of the C(=O)-N bond | 30 | 22 |
| C=CCC(CN)C(=O)NCCc1ccccc1 + ClCl (chlorine) → C=CCC(CN)C(=O)NC(Cl)Cc1ccccc1 + Cl (hydrogen chloride) | chlorination of a saturated carbon | -128 | -124 |
| C=CCC(CN)C(=O)NCCc1ccccc1 + O[N+](=O)[O-] (nitric acid) → C=CCC(CN)C(=O)NCCc1cccc([N+](=O)[O-])c1 + O (water) | nitration of the aromatic ring with nitric acid | -144 | -133 |
| C=CCC(CN)C(=O)NCCc1ccccc1 + Br (hydrogen bromide) → NCC(CCCBr)C(=O)NCCc1ccccc1 | addition of hydrogen bromide to the C=C bond | -70 | -22 |
| C=CCC(CN)C(=O)NCCc1ccccc1 + C (methane) → C=C (ethylene) + CCC(CN)C(=O)NCCc1ccccc1 | exchange of groups with methane | 23 | 19 |